Computed reaction energies (gas phase, 298.15 K, ±3 kJ/mol)

| reaction | type | heat of reaction (kJ/mol) | ΔG (kJ/mol) |
| --- | --- | --- | --- |
| N#Cc1cccc(NCC(N)=O)c1 + O[N+](=O)[O-] = N#Cc1cccc(NCC(N)=O)c1[N+](=O)[O-] + O | nitration of the aromatic ring with nitric acid | -102 | -95 |
| N#Cc1cccc(NCC(N)=O)c1 + O = N + N#Cc1cccc(NCC(=O)O)c1 | hydrolysis of the C(=O)-N bond | 9 | 8 |
| N#Cc1cccc(NCC(N)=O)c1 + O[N+](=O)[O-] = N#Cc1ccc([N+](=O)[O-])c(NCC(N)=O)c1 + O | nitration of the aromatic ring with nitric acid | -122 | -115 |
| N#Cc1cccc(NCC(N)=O)c1 + ClCl = N#Cc1cc(NCC(N)=O)ccc1Cl + Cl | chlorination of the aromatic ring | -112 | -110 |
| N#Cc1cccc(NCC(N)=O)c1 + ClCl = N#Cc1cccc(NC(Cl)C(N)=O)c1 + Cl | chlorination of a saturated carbon | -130 | -128 |
| N#Cc1cccc(NCC(N)=O)c1 + O = NC(=O)CNc1cccc(C(N)=O)c1 | addition of water to the C≡N bond | -75 | -27 |
| N#Cc1cccc(NCC(N)=O)c1 + C = CCNc1cccc(C#N)c1 + NC=O | exchange of groups with methane | 37 | 24 |
| N#Cc1cccc(NCC(N)=O)c1 + ClCl = N#Cc1cccc(NCC(N)=O)c1Cl + Cl | chlorination of the aromatic ring | -119 | -117 |
| c1ccc(CC2=NCCO2)cc1 + O[N+](=O)[O-] = O=[N+]([O-])c1ccc(CC2=NCCO2)cc1 + O | nitration of the aromatic ring with nitric acid | -129 | -123 |
| c1ccc(CC2=NCCO2)cc1 + C = CC1=NCCO1 + Cc1ccccc1 | exchange of groups with methane | 7 | -6 |
| c1ccc(CC2=NCCO2)cc1 + ClCl = Clc1ccc(CC2=NCCO2)cc1 + Cl | chlorination of the aromatic ring | -123 | -121 |
| c1ccc(CC2=NCCO2)cc1 + ClCl = ClC1COC(Cc2ccccc2)=N1 + Cl | chlorination of a saturated carbon | -130 | -126 |
| c1ccc(CC2=NCCO2)cc1 + [H][H] = c1ccc(CC2NCCO2)cc1 | hydrogenation of the C=N bond | -50 | -10 |
| c1ccc(CC2=NCCO2)cc1 + ClCl = ClC(C1=NCCO1)c1ccccc1 + Cl | chlorination of a saturated carbon | -108 | -105 |
| c1ccc(CC2=NCCO2)cc1 + O[N+](=O)[O-] = O=[N+]([O-])c1cccc(CC2=NCCO2)c1 + O | nitration of the aromatic ring with nitric acid | -128 | -122 |
| c1ccc(CC2=NCCO2)cc1 + ClCl = Clc1ccccc1CC1=NCCO1 + Cl | chlorination of the aromatic ring | -121 | -119 |
| C=CC(NC(C)=O)SC=C[N+](=O)[O-] + Cl = C=CC(NC(C)=O)SCC(Cl)[N+](=O)[O-] | addition of hydrogen chloride to the C=C bond | -44 | 4 |
| C=CC(NC(C)=O)SC=C[N+](=O)[O-] + Cl = CC(=O)NC(CCCl)SC=C[N+](=O)[O-] | addition of hydrogen chloride to the C=C bond | -56 | -13 |
| C=CC(NC(C)=O)SC=C[N+](=O)[O-] + BrBr = C=CC(NC(C)=O)SC(Br)C(Br)[N+](=O)[O-] | addition of bromine to the C=C bond | -76 | -25 |
| C=CC(NC(C)=O)SC=C[N+](=O)[O-] + OO = C=CC(NC(C)=O)S(=O)C=C[N+](=O)[O-] + O | oxidation of the sulfur atom with hydrogen peroxide | -190 | -184 |
| C=CC(NC(C)=O)SC=C[N+](=O)[O-] + Br = C=CC(NC(C)=O)SCC(Br)[N+](=O)[O-] | addition of hydrogen bromide to the C=C bond | -45 | 1 |
| C=CC(NC(C)=O)SC=C[N+](=O)[O-] + C = C=C + CC(=O)NC(C)SC=C[N+](=O)[O-] | exchange of groups with methane | 19 | 14 |
| C=CC(NC(C)=O)SC=C[N+](=O)[O-] + C=CC=C = C=CC(NC(C)=O)SC1CC=CCC1[N+](=O)[O-] | Diels-Alder reaction with 1,3-butadiene | -169 | -105 |
| C=CC(NC(C)=O)SC=C[N+](=O)[O-] + C=CC=C = CC(=O)NC(SC=C[N+](=O)[O-])C1CC=CCC1 | Diels-Alder reaction with 1,3-butadiene | -168 | -106 |
| O=C(C=C[SiH3])OCc1ccc(F)cc1 + ClCl = O=C(C=C[SiH3])OC(Cl)c1ccc(F)cc1 + Cl | chlorination of a saturated carbon | -119 | -118 |
| O=C(C=C[SiH3])OCc1ccc(F)cc1 + O[N+](=O)[O-] = O=C(C=C[SiH3])OCc1ccc(F)c([N+](=O)[O-])c1 + O | nitration of the aromatic ring with nitric acid | -93 | -89 |
| O=C(C=C[SiH3])OCc1ccc(F)cc1 + C = CC=C[SiH3] + O=COCc1ccc(F)cc1 | exchange of groups with methane | 39 | 25 |
| O=C(C=C[SiH3])OCc1ccc(F)cc1 + O = O=C(O)C=C[SiH3] + OCc1ccc(F)cc1 | hydrolysis of the C(=O)-O bond | 24 | 13 |
| O=C(C=C[SiH3])OCc1ccc(F)cc1 + Cl = O=C(CC([SiH3])Cl)OCc1ccc(F)cc1 | addition of hydrogen chloride to the C=C bond | -47 | -4 |
| O=C(C=C[SiH3])OCc1ccc(F)cc1 + Br = O=C(OCc1ccc(F)cc1)C(Br)C[SiH3] | addition of hydrogen bromide to the C=C bond | -56 | -11 |
| O=C(C=C[SiH3])OCc1ccc(F)cc1 + O = O=C(OCc1ccc(F)cc1)C(O)C[SiH3] | addition of water to the C=C bond | -41 | 3 |
| O=C(C=C[SiH3])OCc1ccc(F)cc1 + O = O=C(CC(O)[SiH3])OCc1ccc(F)cc1 | addition of water to the C=C bond | -25 | 20 |